## Computed vibrations (isolated molecules, harmonic)

### Sc1ncc(Br)cn1, C4H3BrN2S

Frequencies (harmonic, cm-1): 78, 179, 276, 282, 327, 327, 405, 479, 517, 639, 782, 792, 935, 950, 988, 1026, 1136, 1186, 1230, 1274, 1392, 1426, 1572, 1600, 2722, 3191, 3192
Zero-point energy: 41.3 kcal/mol
Entropy at 298.15 K (vibrations below 60 cm^-1 counted as 60): 365.1 J/(mol K)
Rotational constants (GHz): 5.964, 0.470, 0.436

### c1ncc(OCc2cnnc3oncc23)[nH]1, C9H7N5O2

Frequencies (harmonic, cm-1): 19, 35, 52, 135, 157, 223, 239, 264, 278, 349, 459, 476, 496, 505, 598, 616, 628, 630, 662, 668, 672, 711, 792, 797, 811, 880, 888, 907, 914, 922, 952, 1013, 1044, 1070, 1093, 1110, 1128, 1134, 1183, 1208, 1271, 1272, 1281, 1317, 1325, 1367, 1398, 1413, 1472, 1479, 1493, 1521, 1536, 1615, 1632, 1656, 3045, 3112, 3188, 3267, 3267, 3270, 3674
Zero-point energy: 103.8 kcal/mol
Entropy at 298.15 K (vibrations below 60 cm^-1 counted as 60): 457.0 J/(mol K)
Rotational constants (GHz): 0.966, 0.391, 0.346

### C#CCNC(=O)CC#C, C7H7NO

Frequencies (harmonic, cm-1): 19, 55, 81, 143, 163, 251, 308, 313, 347, 442, 489, 527, 617, 646, 648, 650, 673, 682, 921, 952, 978, 1005, 1027, 1134, 1233, 1260, 1269, 1314, 1385, 1457, 1511, 1555, 1744, 2177, 2187, 3053, 3071, 3091, 3114, 3460, 3462, 3631
Zero-point energy: 75.8 kcal/mol
Entropy at 298.15 K (vibrations below 60 cm^-1 counted as 60): 412.8 J/(mol K)
Rotational constants (GHz): 2.273, 1.051, 0.726